Bond dissociation enthalpy by substituent, computed (isolated molecules, 298.15 K, machine-learned potential, ±0.6 kcal/mol)

{"substituent": "isopropyl", "molecule": "C=CCOc1cccc(C(C)C)c1", "product": "C=CCOc1c[c]cc(C(C)C)c1 + [H]", "bond_dissociation_enthalpy_kcal_per_mol": 112.2}
{"substituent": "aminomethyl", "molecule": "C=CCOc1cccc(CN)c1", "product": "C=CCOc1c[c]cc(CN)c1 + [H]", "bond_dissociation_enthalpy_kcal_per_mol": 112.3}
{"substituent": "H", "molecule": "C=CCOc1ccccc1", "product": "C=CCOc1c[c]ccc1 + [H]", "bond_dissociation_enthalpy_kcal_per_mol": 112.4}
{"substituent": "mercapto", "molecule": "C=CCOc1cccc(S)c1", "product": "C=CCOc1c[c]cc(S)c1 + [H]", "bond_dissociation_enthalpy_kcal_per_mol": 112.4}
{"substituent": "cyclopropyl", "molecule": "C=CCOc1cccc(C2CC2)c1", "product": "C=CCOc1c[c]cc(C2CC2)c1 + [H]", "bond_dissociation_enthalpy_kcal_per_mol": 112.5}
{"substituent": "phenyl", "molecule": "C=CCOc1cccc(-c2ccccc2)c1", "product": "C=CCOc1c[c]cc(-c2ccccc2)c1 + [H]", "bond_dissociation_enthalpy_kcal_per_mol": 112.5}
{"substituent": "acetyl", "molecule": "C=CCOc1cccc(C(C)=O)c1", "product": "C=CCOc1c[c]cc(C(C)=O)c1 + [H]", "bond_dissociation_enthalpy_kcal_per_mol": 112.9}
{"substituent": "carbamoyl", "molecule": "C=CCOc1cccc(C(N)=O)c1", "product": "C=CCOc1c[c]cc(C(N)=O)c1 + [H]", "bond_dissociation_enthalpy_kcal_per_mol": 112.9}
{"substituent": "acetoxy", "molecule": "C=CCOc1cccc(OC(C)=O)c1", "product": "C=CCOc1c[c]cc(OC(C)=O)c1 + [H]", "bond_dissociation_enthalpy_kcal_per_mol": 113.0}
{"substituent": "methylsulfonyl", "molecule": "C=CCOc1cccc(S(C)(=O)=O)c1", "product": "C=CCOc1c[c]cc(S(C)(=O)=O)c1 + [H]", "bond_dissociation_enthalpy_kcal_per_mol": 113.0}
{"substituent": "cyano", "molecule": "C=CCOc1cccc(C#N)c1", "product": "C=CCOc1c[c]cc(C#N)c1 + [H]", "bond_dissociation_enthalpy_kcal_per_mol": 113.3}
{"substituent": "nitro", "molecule": "C=CCOc1cccc([N+](=O)[O-])c1", "product": "C=CCOc1c[c]cc([N+](=O)[O-])c1 + [H]", "bond_dissociation_enthalpy_kcal_per_mol": 113.4}

{"substituent": "tert-butyl", "molecule": "CC(C)(C)C1CCN(C(F)(F)F)CC1", "product": "CC(C)(C)C1[CH]CN(C(F)(F)F)CC1 + [H]", "bond_dissociation_enthalpy_kcal_per_mol": 100.1}
{"substituent": "aminomethyl", "molecule": "NCC1CCN(C(F)(F)F)CC1", "product": "NCC1[CH]CN(C(F)(F)F)CC1 + [H]", "bond_dissociation_enthalpy_kcal_per_mol": 100.6}
{"substituent": "hydroxymethyl", "molecule": "OCC1CCN(C(F)(F)F)CC1", "product": "OCC1[CH]CN(C(F)(F)F)CC1 + [H]", "bond_dissociation_enthalpy_kcal_per_mol": 100.9}
{"substituent": "methyl", "molecule": "CC1CCN(C(F)(F)F)CC1", "product": "CC1[CH]CN(C(F)(F)F)CC1 + [H]", "bond_dissociation_enthalpy_kcal_per_mol": 100.9}
{"substituent": "chloro", "molecule": "FC(F)(F)N1CCC(Cl)CC1", "product": "FC(F)(F)N1C[CH]C(Cl)CC1 + [H]", "bond_dissociation_enthalpy_kcal_per_mol": 101.0}
{"substituent": "methylthio", "molecule": "CSC1CCN(C(F)(F)F)CC1", "product": "CSC1[CH]CN(C(F)(F)F)CC1 + [H]", "bond_dissociation_enthalpy_kcal_per_mol": 101.0}
{"substituent": "formyl", "molecule": "O=CC1CCN(C(F)(F)F)CC1", "product": "O=CC1[CH]CN(C(F)(F)F)CC1 + [H]", "bond_dissociation_enthalpy_kcal_per_mol": 101.0}
{"substituent": "acetyl", "molecule": "CC(=O)C1CCN(C(F)(F)F)CC1", "product": "CC(=O)C1[CH]CN(C(F)(F)F)CC1 + [H]", "bond_dissociation_enthalpy_kcal_per_mol": 101.1}
{"substituent": "amino", "molecule": "NC1CCN(C(F)(F)F)CC1", "product": "NC1[CH]CN(C(F)(F)F)CC1 + [H]", "bond_dissociation_enthalpy_kcal_per_mol": 101.2}
{"substituent": "methoxy", "molecule": "COC1CCN(C(F)(F)F)CC1", "product": "COC1[CH]CN(C(F)(F)F)CC1 + [H]", "bond_dissociation_enthalpy_kcal_per_mol": 101.3}
{"substituent": "hydroxy", "molecule": "OC1CCN(C(F)(F)F)CC1", "product": "OC1[CH]CN(C(F)(F)F)CC1 + [H]", "bond_dissociation_enthalpy_kcal_per_mol": 101.3}
{"substituent": "nitro", "molecule": "O=[N+]([O-])C1CCN(C(F)(F)F)CC1", "product": "O=[N+]([O-])C1[CH]CN(C(F)(F)F)CC1 + [H]", "bond_dissociation_enthalpy_kcal_per_mol": 102.8}

{"substituent": "tert-butyl", "molecule": "CC(C)(C)c1cc(-c2ccccc2)n[nH]1", "product": "CC(C)(C)c1[c]c(-c2ccccc2)n[nH]1 + [H]", "bond_dissociation_enthalpy_kcal_per_mol": 119.5}
{"substituent": "carboxymethyl", "molecule": "O=C(O)Cc1cc(-c2ccccc2)n[nH]1", "product": "O=C(O)Cc1[c]c(-c2ccccc2)n[nH]1 + [H]", "bond_dissociation_enthalpy_kcal_per_mol": 119.8}
{"substituent": "phenyl", "molecule": "c1ccc(-c2cc(-c3ccccc3)[nH]n2)cc1", "product": "[c]1c(-c2ccccc2)n[nH]c1-c1ccccc1 + [H]", "bond_dissociation_enthalpy_kcal_per_mol": 119.8}
{"substituent": "cyclopropyl", "molecule": "c1ccc(-c2cc(C3CC3)[nH]n2)cc1", "product": "[c]1c(-c2ccccc2)n[nH]c1C1CC1 + [H]", "bond_dissociation_enthalpy_kcal_per_mol": 119.9}
{"substituent": "methoxy", "molecule": "COc1cc(-c2ccccc2)n[nH]1", "product": "COc1[c]c(-c2ccccc2)n[nH]1 + [H]", "bond_dissociation_enthalpy_kcal_per_mol": 120.3}
{"substituent": "methylthio", "molecule": "CSc1cc(-c2ccccc2)n[nH]1", "product": "CSc1[c]c(-c2ccccc2)n[nH]1 + [H]", "bond_dissociation_enthalpy_kcal_per_mol": 120.3}
{"substituent": "hydroxy", "molecule": "Oc1cc(-c2ccccc2)n[nH]1", "product": "Oc1[c]c(-c2ccccc2)n[nH]1 + [H]", "bond_dissociation_enthalpy_kcal_per_mol": 120.4}
{"substituent": "mercapto", "molecule": "Sc1cc(-c2ccccc2)n[nH]1", "product": "Sc1[c]c(-c2ccccc2)n[nH]1 + [H]", "bond_dissociation_enthalpy_kcal_per_mol": 120.5}
{"substituent": "ethynyl", "molecule": "C#Cc1cc(-c2ccccc2)n[nH]1", "product": "C#Cc1[c]c(-c2ccccc2)n[nH]1 + [H]", "bond_dissociation_enthalpy_kcal_per_mol": 120.7}
{"substituent": "methoxycarbonyl", "molecule": "COC(=O)c1cc(-c2ccccc2)n[nH]1", "product": "COC(=O)c1[c]c(-c2ccccc2)n[nH]1 + [H]", "bond_dissociation_enthalpy_kcal_per_mol": 120.8}
{"substituent": "acetoxy", "molecule": "CC(=O)Oc1cc(-c2ccccc2)n[nH]1", "product": "CC(=O)Oc1[c]c(-c2ccccc2)n[nH]1 + [H]", "bond_dissociation_enthalpy_kcal_per_mol": 120.9}
{"substituent": "cyano", "molecule": "N#Cc1cc(-c2ccccc2)n[nH]1", "product": "N#Cc1[c]c(-c2ccccc2)n[nH]1 + [H]", "bond_dissociation_enthalpy_kcal_per_mol": 121.2}